Conformers (computed, gas phase, atoms numbered as in the SMILES, hydrogens last, ±0.4 kJ/mol)

**O/N=C/[C@H]1CC[C@@H](Oc2ncsn2)C1**

conformer: shape, relative energy (kJ/mol)
1: H15-O1-N2-C3 -180°; N2-C3-C4-C5 121°; C6-C7-O8-C9 -79°; C7-O8-C9-N10 179°, 0.00
2: H15-O1-N2-C3 179°; N2-C3-C4-C5 122°; C6-C7-O8-C9 -174°; C7-O8-C9-N10 9°, 5.59
3: H15-O1-N2-C3 180°; N2-C3-C4-C5 120°; C6-C7-O8-C9 -173°; C7-O8-C9-N10 8°, 5.69
4: H15-O1-N2-C3 -179°; N2-C3-C4-C5 124°; C6-C7-O8-C9 -169°; C7-O8-C9-N10 -180°, 6.73
5: H15-O1-N2-C3 -180°; N2-C3-C4-C5 -119°; C6-C7-O8-C9 -78°; C7-O8-C9-N10 -180°, 8.23

**O/N=C\[C@H]1CC[C@H](Oc2ncsn2)C1**

1: H15-O1-N2-C3 179°; N2-C3-C4-C5 88°; C6-C7-O8-C9 167°; C7-O8-C9-N10 179°, 0.00
2: H15-O1-N2-C3 -178°; N2-C3-C4-C5 161°; C6-C7-O8-C9 79°; C7-O8-C9-N10 -178°, 0.40
3: H15-O1-N2-C3 179°; N2-C3-C4-C5 -56°; C6-C7-O8-C9 79°; C7-O8-C9-N10 -178°, 0.94
4: H15-O1-N2-C3 179°; N2-C3-C4-C5 -55°; C6-C7-O8-C9 169°; C7-O8-C9-N10 178°, 0.96
5: H15-O1-N2-C3 180°; N2-C3-C4-C5 -66°; C6-C7-O8-C9 80°; C7-O8-C9-N10 179°, 5.88

**O/N=C\[C@H]1CC[C@@H](Oc2ncsn2)C1**

1: H15-O1-N2-C3 179°; N2-C3-C4-C5 117°; C6-C7-O8-C9 -170°; C7-O8-C9-N10 -176°, 0.00
2: H15-O1-N2-C3 179°; N2-C3-C4-C5 114°; C6-C7-O8-C9 -79°; C7-O8-C9-N10 -179°, 0.42
3: H15-O1-N2-C3 -178°; N2-C3-C4-C5 164°; C6-C7-O8-C9 -178°; C7-O8-C9-N10 15°, 4.23
4: H15-O1-N2-C3 -179°; N2-C3-C4-C5 127°; C6-C7-O8-C9 -174°; C7-O8-C9-N10 10°, 5.57
5: H15-O1-N2-C3 180°; N2-C3-C4-C5 119°; C6-C7-O8-C9 -76°; C7-O8-C9-N10 -8°, 6.17

**COC(=O)c1cccc2cc(C(N)=O)[nH]c12**

1: C1-O2-C3-O4 0°; O2-C3-C5-C6 -1°; C10-C11-C12-N13 1°; C11-C12-N13-H24 174°; hydrogen bond N15-H···O4 2.22 Å, 0.00
2: C1-O2-C3-O4 0°; O2-C3-C5-C6 179°; C10-C11-C12-N13 2°; C11-C12-N13-H24 174°, 3.94
3: C1-O2-C3-O4 0°; O2-C3-C5-C6 -1°; C10-C11-C12-N13 163°; C11-C12-N13-H24 -27°; hydrogen bond N15-H···O4 2.15 Å, 10.77

**NC[C@H]1C[C@H](SC[C@]2(N)CSC[C@@H](S)C2)CSC[C@@]1(C=O)NO**

1: H24-N1-C2-C3 63°; N1-C2-C3-C4 -66°; C4-C5-S6-C7 166°; C5-S6-C7-C8 119°; S6-C7-C8-N9 -65°; hydrogen bond N22-H···N1 2.11 Å, 0.00
2: H24-N1-C2-C3 -99°; N1-C2-C3-C4 -60°; C4-C5-S6-C7 165°; C5-S6-C7-C8 126°; S6-C7-C8-N9 -60°; hydrogen bond O23-H···N1 2.06 Å, 1.31
3: H24-N1-C2-C3 -52°; N1-C2-C3-C4 180°; C4-C5-S6-C7 170°; C5-S6-C7-C8 129°; S6-C7-C8-N9 52°; C7 on C8 equatorial; N9 on C8 axial; S14 on C13 axial; hydrogen bond O23-H···O21 2.19 Å, 3.60
4: H24-N1-C2-C3 140°; N1-C2-C3-C4 -53°; C4-C5-S6-C7 74°; C5-S6-C7-C8 -147°; S6-C7-C8-N9 63°; hydrogen bond N1-H···O23 2.13 Å, 4.88

**NC[C@H]1C[C@H](SC[C@@]2(N)CSC[C@@H](S)C2)CSC[C@]1(C=O)NO**

1: H24-N1-C2-C3 75°; N1-C2-C3-C4 -68°; C4-C5-S6-C7 67°; C5-S6-C7-C8 78°; S6-C7-C8-N9 -61°; C7 on C8 equatorial; N9 on C8 axial; S14 on C13 equatorial, 0.00
2: H24-N1-C2-C3 -99°; N1-C2-C3-C4 63°; C4-C5-S6-C7 -47°; C5-S6-C7-C8 -72°; S6-C7-C8-N9 77°; C7 on C8 equatorial; N9 on C8 axial; S14 on C13 equatorial; hydrogen bond N9-H···N1 2.25 Å, 21.96
3: H24-N1-C2-C3 -78°; N1-C2-C3-C4 173°; C4-C5-S6-C7 -69°; C5-S6-C7-C8 127°; S6-C7-C8-N9 55°; C7 on C8 equatorial; N9 on C8 axial; S14 on C13 equatorial, 22.10
4: H24-N1-C2-C3 -99°; N1-C2-C3-C4 63°; C4-C5-S6-C7 -61°; C5-S6-C7-C8 -122°; S6-C7-C8-N9 61°; C7 on C8 equatorial; N9 on C8 axial; S14 on C13 equatorial, 31.31
5: H24-N1-C2-C3 51°; N1-C2-C3-C4 162°; C4-C5-S6-C7 161°; C5-S6-C7-C8 -177°; S6-C7-C8-N9 180°; C7 on C8 equatorial; N9 on C8 axial; S14 on C13 equatorial; hydrogen bond O23-H···O21 2.29 Å, 32.95